# Electron affinities of radicals, calculated (gas phase, 298.15 K, ±0.4 kcal/mol)

{"radical": "[CH2]S(=O)C(C)C#N", "anion": "[CH2-]S(=O)C(C)C#N", "electron_affinity_kcal_per_mol": 51.5}
{"radical": "C#CC[CH]C(=O)F", "anion": "C#CC[CH-]C(=O)F", "electron_affinity_kcal_per_mol": 52.8}
{"radical": "C[C](C#N)S(C)=O", "anion": "C[C-](C#N)S(C)=O", "electron_affinity_kcal_per_mol": 55.3}
{"radical": "O=C[CH]C[N+](=O)[O-]", "anion": "O=C[CH-]C[N+](=O)[O-]", "electron_affinity_kcal_per_mol": 60.1}
{"radical": "C=Cc1csc([S])n1", "anion": "C=Cc1csc([S-])n1", "electron_affinity_kcal_per_mol": 64.9}
{"radical": "FC(F)[N]c1cnns1", "anion": "FC(F)[N-]c1cnns1", "electron_affinity_kcal_per_mol": 73.9}
{"radical": "[C]#CCCC(=O)F", "anion": "[C-]#CCCC(=O)F", "electron_affinity_kcal_per_mol": 74.4}
{"radical": "[C]#Cc1ccnc(F)c1", "anion": "[C-]#Cc1ccnc(F)c1", "electron_affinity_kcal_per_mol": 87.9}